# Conformers, computed (isolated molecules, atoms numbered as in the SMILES, hydrogens last, machine-learned potential, ±0.4 kJ/mol)

## CS(=O)(=O)[C@@H](O)[C@@H]1CCCC[C@@H]1Oc1cncc(C(N)=O)c1

| conformer | shape | ΔE (kJ/mol) |
| --- | --- | --- |
| 1 | C1-S2-C5-O6 68°; S2-C5-O6-H27 56°; S2-C5-C7-C8 -78°; C11-C12-O13-C14 148°; C12-O13-C14-C15 173°; C5 on C7 equatorial; O13 on C12 axial | 0.0 |
| 2 | C1-S2-C5-O6 71°; S2-C5-O6-H27 43°; S2-C5-C7-C8 69°; C11-C12-O13-C14 84°; C12-O13-C14-C15 -5°; C5 on C7 equatorial; O13 on C12 axial; hydrogen bond O6-H···O3 2.19 Å | 7.2 |
| 3 | C1-S2-C5-O6 155°; S2-C5-O6-H27 -44°; S2-C5-C7-C8 -89°; C11-C12-O13-C14 80°; C12-O13-C14-C15 179°; C5 on C7 equatorial; O13 on C12 axial; hydrogen bond O6-H···O3 2.20 Å | 9.9 |
| 4 | C1-S2-C5-O6 154°; S2-C5-O6-H27 -42°; S2-C5-C7-C8 -84°; C11-C12-O13-C14 173°; C12-O13-C14-C15 158°; C5 on C7 axial; O13 on C12 equatorial; hydrogen bond O6-H···O3 2.15 Å | 10.8 |
| 5 | C1-S2-C5-O6 -67°; S2-C5-O6-H27 -51°; S2-C5-C7-C8 -177°; C11-C12-O13-C14 78°; C12-O13-C14-C15 -179°; hydrogen bond O6-H···O3 2.27 Å | 17.1 |

## CC[C@@H]1C[C@@](/C=N/O)(N(C)C)CC[C@H]1C(F)F

| conformer | shape | ΔE (kJ/mol) |
| --- | --- | --- |
| 1 | C1-C2-C3-C4 -163°; C4-C5-C6-N7 -140°; C6-N7-O8-H27 -180°; C4-C5-N9-C10 -63°; C13-C14-C15-F16 -58°; C2 on C3 axial; C6 on C5 axial; N9 on C5 equatorial; C15 on C14 axial | 0.0 |
| 2 | C1-C2-C3-C4 -72°; C4-C5-C6-N7 -120°; C6-N7-O8-H27 179°; C4-C5-N9-C10 52°; C13-C14-C15-F16 54° | 4.1 |
| 3 | C1-C2-C3-C4 -56°; C4-C5-C6-N7 1°; C6-N7-O8-H27 -179°; C4-C5-N9-C10 -54°; C13-C14-C15-F16 -51° | 6.4 |
| 4 | C1-C2-C3-C4 56°; C4-C5-C6-N7 -120°; C6-N7-O8-H27 179°; C4-C5-N9-C10 52°; C13-C14-C15-F16 55° | 8.0 |
| 5 | C1-C2-C3-C4 72°; C4-C5-C6-N7 6°; C6-N7-O8-H27 179°; C4-C5-N9-C10 172°; C13-C14-C15-F16 64° | 12.0 |

## CC[C@@H]1C[C@@](/C=N\O)(N(C)C)CC[C@@H]1C(F)F

| conformer | shape | ΔE (kJ/mol) |
| --- | --- | --- |
| 1 | C1-C2-C3-C4 -54°; C4-C5-C6-N7 73°; C6-N7-O8-H27 19°; C4-C5-N9-C10 51°; C13-C14-C15-F16 -179°; C2 on C3 axial; C6 on C5 axial; N9 on C5 equatorial; C15 on C14 equatorial; hydrogen bond O8-H···N9 1.78 Å | 0.0 |
| 2 | C1-C2-C3-C4 -50°; C4-C5-C6-N7 167°; C6-N7-O8-H27 -17°; C4-C5-N9-C10 -58°; C13-C14-C15-F16 -179°; C2 on C3 axial; C6 on C5 axial; N9 on C5 equatorial; C15 on C14 equatorial; hydrogen bond O8-H···N9 1.77 Å | 6.3 |
| 3 | C1-C2-C3-C4 -58°; C4-C5-C6-N7 -149°; C6-N7-O8-H27 179°; C4-C5-N9-C10 -179°; C13-C14-C15-F16 -174°; C2 on C3 axial; C6 on C5 axial; N9 on C5 equatorial; C15 on C14 equatorial | 13.4 |
| 4 | C1-C2-C3-C4 -68°; C4-C5-C6-N7 75°; C6-N7-O8-H27 16°; C4-C5-N9-C10 53°; C13-C14-C15-F16 47°; hydrogen bond O8-H···N9 1.79 Å | 18.6 |
| 5 | C1-C2-C3-C4 -67°; C4-C5-C6-N7 -70°; C6-N7-O8-H27 179°; C4-C5-N9-C10 -178°; C13-C14-C15-F16 -63° | 22.0 |

## CC[C@@]12COCC[C@@H]1[C@@H](F)CC[C@@](CCO)(S(C)(=O)=O)C2

| conformer | shape | ΔE (kJ/mol) |
| --- | --- | --- |
| 1 | C1-C2-C3-C4 46°; C12-C13-C14-C15 57°; C13-C14-C15-O16 -166°; C14-C15-O16-H43 -174°; C12-C13-S17-C18 -172°; C2 on C3 axial; C21 on C3 equatorial; C9 on C8 axial | 0.0 |
| 2 | C1-C2-C3-C4 -68°; C12-C13-C14-C15 54°; C13-C14-C15-O16 84°; C14-C15-O16-H43 -80°; C12-C13-S17-C18 -169°; hydrogen bond O16-H···O19 1.91 Å | 0.1 |
| 3 | C1-C2-C3-C4 48°; C12-C13-C14-C15 47°; C13-C14-C15-O16 95°; C14-C15-O16-H43 -69°; C12-C13-S17-C18 58°; C2 on C3 axial; C21 on C3 equatorial; C9 on C8 axial; hydrogen bond O16-H···O20 1.91 Å | 0.9 |
| 4 | C1-C2-C3-C4 46°; C12-C13-C14-C15 173°; C13-C14-C15-O16 75°; C14-C15-O16-H43 -170°; C12-C13-S17-C18 -71°; C2 on C3 axial; C21 on C3 equatorial; C9 on C8 axial | 2.0 |
| 5 | C1-C2-C3-C4 68°; C12-C13-C14-C15 -49°; C13-C14-C15-O16 -67°; C14-C15-O16-H43 -66°; C12-C13-S17-C18 -62°; C2 on C3 axial; C21 on C3 equatorial; C9 on C8 axial | 3.5 |

## CC[C@@]12COCC[C@@H]1[C@@H](F)CC[C@](CCO)(S(C)(=O)=O)C2

| conformer | shape | ΔE (kJ/mol) |
| --- | --- | --- |
| 1 | C1-C2-C3-C4 50°; C12-C13-C14-C15 -53°; C13-C14-C15-O16 172°; C14-C15-O16-H43 177°; C12-C13-S17-C18 171°; C2 on C3 equatorial; C21 on C3 axial; C9 on C8 equatorial | 0.0 |
| 2 | C1-C2-C3-C4 -63°; C12-C13-C14-C15 -48°; C13-C14-C15-O16 -66°; C14-C15-O16-H43 -32°; C12-C13-S17-C18 30°; C2 on C3 equatorial; C21 on C3 axial; C9 on C8 equatorial; hydrogen bond O16-H···O20 2.17 Å | 2.2 |
| 3 | C1-C2-C3-C4 56°; C12-C13-C14-C15 -174°; C13-C14-C15-O16 85°; C14-C15-O16-H43 -85°; C12-C13-S17-C18 62°; hydrogen bond O16-H···O20 1.93 Å | 8.0 |
| 4 | C1-C2-C3-C4 52°; C12-C13-C14-C15 -168°; C13-C14-C15-O16 102°; C14-C15-O16-H43 -53°; C12-C13-S17-C18 -49°; C2 on C3 equatorial; C21 on C3 axial; C9 on C8 equatorial; hydrogen bond O16-H···O20 2.14 Å | 11.6 |
| 5 | C1-C2-C3-C4 -59°; C12-C13-C14-C15 -173°; C13-C14-C15-O16 -165°; C14-C15-O16-H43 -170°; C12-C13-S17-C18 -53°; C2 on C3 equatorial; C21 on C3 axial; C9 on C8 equatorial | 12.0 |

## CC[C@@]12COCC[C@@H]1[C@H](F)CC[C@@](CCO)(S(C)(=O)=O)C2

| conformer | shape | ΔE (kJ/mol) |
| --- | --- | --- |
| 1 | C1-C2-C3-C4 53°; C12-C13-C14-C15 55°; C13-C14-C15-O16 83°; C14-C15-O16-H43 -80°; C12-C13-S17-C18 -170°; C2 on C3 axial; C21 on C3 equatorial; C9 on C8 axial; hydrogen bond O16-H···O20 1.91 Å | 0.0 |
| 2 | C1-C2-C3-C4 -176°; C12-C13-C14-C15 176°; C13-C14-C15-O16 74°; C14-C15-O16-H43 -170°; C12-C13-S17-C18 -72°; C2 on C3 axial; C21 on C3 equatorial; C9 on C8 axial | 5.9 |
| 3 | C1-C2-C3-C4 -175°; C12-C13-C14-C15 48°; C13-C14-C15-O16 96°; C14-C15-O16-H43 -70°; C12-C13-S17-C18 57°; C2 on C3 axial; C21 on C3 equatorial; C9 on C8 axial; hydrogen bond O16-H···O20 1.92 Å | 9.0 |
| 4 | C1-C2-C3-C4 -177°; C12-C13-C14-C15 180°; C13-C14-C15-O16 175°; C14-C15-O16-H43 72°; C12-C13-S17-C18 49°; C2 on C3 axial; C21 on C3 equatorial; C9 on C8 axial | 10.9 |
| 5 | C1-C2-C3-C4 50°; C12-C13-C14-C15 -48°; C13-C14-C15-O16 -67°; C14-C15-O16-H43 -71°; C12-C13-S17-C18 177°; C2 on C3 axial; C21 on C3 equatorial; C9 on C8 axial | 14.7 |